Isomers of C13H17NO, computed (gas phase, 298.15 K, machine-learned potential, ±0.2 kcal/mol):

| isomer | enthalpy above the lowest of these (kcal/mol) |
| --- | --- |
| c1cnc2c(c1)C[C@@H]2C[C@H]1CCCOC1 | 0.4 |
| c1cnc2c(c1)C[C@@H]2C[C@@H]1CCCOC1 | 0.0 |